**Reaction energies, computed (isolated molecules, 298.15 K, from a machine-learned potential, ±0.7 kcal/mol)**

reaction: heat of reaction (kcal/mol) | Gibbs energy of reaction (kcal/mol) | log10 K
CC(Cl)CCC=O + O -> CC(Cl)CCC(O)O: -6.3 | 4.9 | -3.6
CCc1ccc2c(-c3ccccc3)c[nH]c2c1 + ClCl -> ClCCc1ccc2c(-c3ccccc3)c[nH]c2c1 + Cl: -29.3 | -28.6 | 20.9